# Computed conformers (gas phase, atoms numbered as in the SMILES, hydrogens last, ±0.4 kJ/mol)

## C#C/C=C(\O)CC(=C)C

conformer  shape                                                    relative energy (kJ/mol)
1          C3-C4-O5-H12 1°; C3-C4-C6-C7 18°; C4-C6-C7-C8 -106°      0.00
2          C3-C4-O5-H12 0°; C3-C4-C6-C7 119°; C4-C6-C7-C8 122°      0.37
3          C3-C4-O5-H12 0°; C3-C4-C6-C7 105°; C4-C6-C7-C8 -7°       2.78
4          C3-C4-O5-H12 1°; C3-C4-C6-C7 -100°; C4-C6-C7-C8 115°     2.95
5          C3-C4-O5-H12 170°; C3-C4-C6-C7 -130°; C4-C6-C7-C8 -110°  10.81

## C#C/C=C(/O)CC(C)=O

conformer  shape                                                                                   relative energy (kJ/mol)
1          C3-C4-O5-H12 160°; C3-C4-C6-C7 -134°; C4-C6-C7-C8 139°; hydrogen bond O5-H···O9 1.85 Å  0.00
2          C3-C4-O5-H12 -1°; C3-C4-C6-C7 -108°; C4-C6-C7-C8 39°                                    11.55
3          C3-C4-O5-H12 -6°; C3-C4-C6-C7 102°; C4-C6-C7-C8 172°                                    14.43
4          C3-C4-O5-H12 -1°; C3-C4-C6-C7 111°; C4-C6-C7-C8 87°                                     17.77

## C#C/C=C(/O)CC=C

conformer  shape                                                   relative energy (kJ/mol)
1          C3-C4-O5-H11 -166°; C3-C4-C6-C7 130°; C4-C6-C7-C8 107°  0.00
2          C3-C4-O5-H11 2°; C3-C4-C6-C7 -112°; C4-C6-C7-C8 122°    3.76
3          C3-C4-O5-H11 -164°; C3-C4-C6-C7 123°; C4-C6-C7-C8 -16°  4.52
4          C3-C4-O5-H11 174°; C3-C4-C6-C7 107°; C4-C6-C7-C8 -121°  10.92